**Calculated vibrations (isolated molecules, harmonic)**

**CO[C@H]1c2ocnc2C[C@@H](C)[C@H]1C(F)F, C10H13F2NO2**

Vibrational wavenumbers, cm⁻¹: 48, 69, 93, 106, 135, 146, 174, 218, 232, 242, 270, 294, 335, 344, 373, 441, 489, 516, 558, 570, 653, 674, 702, 772, 818, 850, 859, 902, 941, 950, 981, 1022, 1062, 1075, 1114, 1117, 1134, 1136, 1140, 1165, 1179, 1188, 1212, 1223, 1254, 1284, 1290, 1310, 1330, 1332, 1380, 1390, 1396, 1403, 1425, 1431, 1448, 1483, 1489, 1502, 1504, 1510, 1519, 1544, 1691, 3012, 3013, 3035, 3041, 3046, 3069, 3084, 3089, 3116, 3136, 3148, 3149, 3282
Zero-point energy: 596.1 kJ/mol
Entropy at 298.15 K (vibrations below 60 cm^-1 counted as 60): 486.0 J/(mol K)
Rotational constants (GHz): 0.949, 0.482, 0.386

**CO[C@H]1c2ocnc2C[C@@H](C)[C@@H]1C(F)F, C10H13F2NO2**

Vibrational wavenumbers, cm⁻¹: 43, 78, 92, 109, 130, 168, 183, 210, 243, 256, 278, 307, 316, 339, 403, 412, 429, 486, 545, 588, 647, 687, 716, 756, 831, 844, 851, 925, 947, 961, 980, 990, 1062, 1080, 1118, 1124, 1134, 1140, 1151, 1170, 1189, 1191, 1204, 1229, 1244, 1263, 1296, 1314, 1330, 1361, 1372, 1382, 1394, 1417, 1425, 1427, 1441, 1482, 1491, 1502, 1505, 1516, 1523, 1546, 1696, 2976, 3012, 3024, 3034, 3041, 3052, 3087, 3094, 3110, 3117, 3149, 3150, 3283
Zero-point energy: 595.7 kJ/mol
Entropy at 298.15 K (vibrations below 60 cm^-1 counted as 60): 484.4 J/(mol K)
Rotational constants (GHz): 0.910, 0.491, 0.348

**COC[C@H](CN)CNC(C)=O, C7H16N2O2**

Vibrational wavenumbers, cm⁻¹: 52, 56, 77, 91, 95, 112, 145, 184, 230, 248, 280, 312, 349, 371, 383, 438, 529, 573, 615, 652, 696, 799, 864, 895, 908, 956, 983, 1016, 1018, 1061, 1086, 1107, 1130, 1158, 1173, 1186, 1203, 1227, 1267, 1288, 1304, 1335, 1366, 1391, 1406, 1408, 1411, 1424, 1481, 1482, 1494, 1495, 1500, 1501, 1512, 1526, 1564, 1679, 1732, 2974, 3001, 3012, 3013, 3035, 3047, 3057, 3060, 3092, 3129, 3140, 3144, 3145, 3482, 3575, 3635
Zero-point energy: 630.2 kJ/mol
Entropy at 298.15 K (vibrations below 60 cm^-1 counted as 60): 480.3 J/(mol K)
Rotational constants (GHz): 1.368, 0.760, 0.581

**C[Si](C)(C)[C@H](O)[C@H]1CNC[C@H]1C(=O)Oc1ccsn1, C12H20N2O3SSi**

Vibrational wavenumbers, cm⁻¹: 20, 30, 40, 70, 81, 81, 97, 109, 139, 148, 156, 170, 177, 182, 196, 199, 216, 228, 247, 284, 295, 313, 340, 374, 447, 482, 541, 573, 596, 622, 632, 646, 670, 679, 698, 703, 712, 726, 750, 754, 769, 788, 815, 850, 856, 860, 865, 870, 879, 885, 896, 904, 955, 972, 974, 1000, 1017, 1043, 1086, 1089, 1112, 1134, 1146, 1192, 1219, 1228, 1254, 1268, 1285, 1286, 1293, 1318, 1322, 1330, 1355, 1373, 1389, 1402, 1408, 1452, 1458, 1461, 1463, 1470, 1472, 1479, 1487, 1495, 1510, 1546, 1823, 2996, 3022, 3027, 3028, 3033, 3042, 3049, 3084, 3105, 3105, 3108, 3109, 3115, 3120, 3126, 3132, 3242, 3259, 3525, 3706
Zero-point energy: 826.4 kJ/mol
Entropy at 298.15 K (vibrations below 60 cm^-1 counted as 60): 632.4 J/(mol K)
Rotational constants (GHz): 0.444, 0.225, 0.169

**C[Si](C)(C)[C@H](O)[C@@H]1CNC[C@@H]1C(=O)Oc1ccsn1, C12H20N2O3SSi**

Vibrational wavenumbers, cm⁻¹: 26, 34, 48, 54, 78, 84, 103, 115, 146, 154, 164, 172, 178, 188, 202, 208, 218, 224, 235, 290, 297, 303, 333, 372, 402, 456, 481, 554, 602, 619, 635, 640, 675, 681, 699, 703, 716, 721, 752, 762, 773, 782, 806, 823, 848, 860, 863, 871, 877, 889, 894, 904, 949, 966, 992, 1006, 1017, 1068, 1090, 1093, 1128, 1139, 1145, 1195, 1219, 1249, 1255, 1275, 1286, 1288, 1295, 1297, 1321, 1340, 1358, 1381, 1384, 1398, 1416, 1447, 1458, 1462, 1464, 1471, 1475, 1482, 1490, 1502, 1522, 1550, 1820, 2946, 3014, 3024, 3025, 3027, 3037, 3046, 3099, 3100, 3104, 3106, 3109, 3112, 3113, 3116, 3135, 3245, 3265, 3556, 3779
Zero-point energy: 826.4 kJ/mol
Entropy at 298.15 K (vibrations below 60 cm^-1 counted as 60): 631.9 J/(mol K)
Rotational constants (GHz): 0.409, 0.270, 0.190

**CC(C)C(C)(C)CCl, C7H15Cl**

Vibrational wavenumbers, cm⁻¹: 68, 117, 184, 204, 233, 238, 264, 300, 310, 343, 380, 390, 424, 477, 538, 687, 774, 858, 914, 931, 942, 957, 970, 980, 1020, 1087, 1138, 1151, 1201, 1224, 1272, 1291, 1325, 1362, 1378, 1402, 1407, 1417, 1429, 1480, 1491, 1494, 1501, 1511, 1514, 1517, 1521, 1528, 3032, 3035, 3036, 3040, 3042, 3084, 3101, 3104, 3108, 3110, 3119, 3121, 3124, 3132, 3145
Zero-point energy: 547.1 kJ/mol
Entropy at 298.15 K (vibrations below 60 cm^-1 counted as 60): 406.1 J/(mol K)
Rotational constants (GHz): 2.144, 1.226, 1.051